Acidities (computed, isolated molecules, 298.15 K, machine-learned potential, ±2 kJ/mol):

NCc1ccc(O)cn1

ion formed: atom, deprotonation enthalpy (kJ/mol)
NCc1ccc([O-])cn1: O, 1426.2
[NH-]Cc1ccc(O)cn1: N, 1632.0

O=C(O)N1CCNCC1

O=C([O-])N1CCNCC1: O, 1439.1
O=C(O)N1CC[N-]CC1: N, 1595.2

NCC=CCP(=O)(O)O

NCC=CCP(=O)([O-])O: O, 1399.6

CCNc1ccccc1

CC[N-]c1ccccc1: N, 1523.8